Computed tautomeric equilibria (gas phase, 298.15 K, from a machine-learned potential, ±0.9 kcal/mol):

tautomer A: tautomer B, ΔH (A to B) (kcal/mol), ΔG (A to B) (kcal/mol), B at equilibrium (%)
- O=Cc1ccccc1OC(O)=c1ccc2c(c1)N=CC=2: O=Cc1ccccc1OC(=O)c1ccc2cc[nH]c2c1, -40.9, -41.8, >99
- O=Cc1ccccc1OC(=O)C1C=CC2=CC=NC2=C1: O=Cc1ccccc1OC(=O)c1ccc2cc[nH]c2c1, -35.4, -35.6, >99
- O=Cc1ccccc1OC(=O)c1ccc2c(c1)N=CC2: O=Cc1ccccc1OC(=O)c1ccc2cc[nH]c2c1, -10.4, -10.4, >99